**Calculated geometry (gas phase, Å, at the energy minimum)**

18
C7H9FO
C 1.9131 1.3011 0.1324
C 0.9424 0.2338 0.4521
F -1.8881 -2.8638 1.3765
H -0.4767 0.7109 -1.0204
C -0.8797 -1.9359 1.2140
O 2.9393 1.3903 0.7804
H 0.6843 2.7975 -0.8008
H 1.2450 -0.4029 1.2738
C -2.3193 -1.0951 -0.6228
H 0.0454 -2.4795 1.0171
H 1.4955 1.7209 -1.9327
C 1.6123 2.2594 -0.9925
H -2.5192 -0.4010 -1.4268
C -1.1903 -0.9939 0.0905
C -0.2164 0.0484 -0.2032
H -0.7716 -1.3926 2.1537
H 2.4320 2.9650 -1.0770
H -3.0481 -1.8623 -0.4144

Structure: C=C(/C=C/C(C)=O)CF

53
C15H31BrN2OS2Si
H 1.9273 1.6460 1.9613
C 0.3004 0.5353 1.0391
H -0.3855 1.3340 1.3340
H -3.3289 0.2545 -3.3471
H 1.2727 2.2433 -2.4467
H -1.8204 0.9239 -1.2926
C 0.2206 3.3810 -0.9592
C 2.1790 -2.9659 3.7616
C -4.7234 -1.7935 -2.1134
H 1.2335 -2.9871 1.9811
H -4.5984 -1.7497 -4.2753
H -0.3202 4.7576 0.5731
H 0.6287 3.3998 1.1481
H 2.0998 -0.0873 3.8883
H -1.5228 4.4912 -1.3635
S -0.4936 -1.0454 1.5279
H 2.3658 0.0136 1.4410
O -2.6940 -1.7121 -3.4655
H -4.7838 -0.7151 -1.9744
H 1.9050 -0.7759 -2.3987
N 1.7318 4.9352 0.3075
Si 0.5790 0.5698 -0.8250
H 2.5518 4.3604 0.1630
H 1.6915 5.5760 -0.4752
C 1.1625 2.2799 -1.3595
H -1.0717 3.2112 -2.6263
C 3.2313 -3.9582 3.3390
C 0.5660 -1.3124 2.9786
C 1.8425 -0.7075 -1.3120
C -0.8497 3.7098 -1.6912
H 4.0198 -3.4321 2.8009
H 2.5438 -2.2393 4.4799
H -4.1689 -2.2163 -1.2777
N 1.5667 -2.3331 2.6764
H -2.6890 -0.2497 -4.9309
C -4.0460 -2.1542 -3.4207
C 1.5731 0.6168 1.8871
C 0.5222 4.1117 0.3264
H 2.1635 2.4508 -0.9526
H -4.0022 -3.2353 -3.5378
H 2.8334 -0.4588 -0.9299
H -0.0705 -1.6393 3.8047
H 3.6536 -4.4613 4.2036
H 0.5121 0.6824 3.7680
H -1.3940 -0.8014 -1.3481
C 1.2224 0.0347 3.2516
C -2.5786 -0.3636 -3.8478
H 2.7966 -4.7096 2.6813
H -5.7381 -2.1908 -2.0937
Br 0.8459 -3.9978 4.9387
S -0.9530 0.2609 -3.4335
C -1.0741 0.2026 -1.6359
H 1.5646 -1.6896 -0.9279

Structure: C=C(CN)C[Si@](C)(CSCOCC)[C@@H]1CC[C@H](N[C@H](C)Br)S1